## Bonds broken and formed, calculated (gas phase, 298.15 K, bond dissociation enthalpies in kcal/mol, ±0.5 kcal/mol)

CSC1CCC(S)CC1 + S -> SC1CCC(S)CC1 + CS
Broken: C-S in CSC1CCC(S)CC1 72.4, S-H in S 90.9
Formed: C-S in SC1CCC(S)CC1 74.8, S-H in CS 86.1
ΔH = 163.3 - 160.9 = 2.4 kcal/mol

NC1CCC(C=O)CC1 + CCl -> CN + O=CC1CCC(Cl)CC1
Broken: N-C in NC1CCC(C=O)CC1 86.9, C-Cl in CCl 83.6
Formed: N-C in CN 84.2, C-Cl in O=CC1CCC(Cl)CC1 85.8
ΔH = 170.5 - 170.0 = 0.5 kcal/mol